## Calculated conformers (isolated molecules, atoms numbered as in the SMILES, hydrogens last, machine-learned potential, ±0.4 kJ/mol)

### CN(Cc1cccs1)[N+](=O)[O-]

conformer: shape, energy above the lowest (kJ/mol)
1: C1-N2-C3-C4 -66°; N2-C3-C4-C5 -86°; C1-N2-N9-O10 165°, 0.00
2: C1-N2-C3-C4 62°; N2-C3-C4-C5 -123°; C1-N2-N9-O10 -19°, 5.10
3: C1-N2-C3-C4 131°; N2-C3-C4-C5 -37°; C1-N2-N9-O10 -18°, 14.38

### CO/C(Cc1ccc(C)cc1)=N/CC#N

1: C1-O2-C3-C4 -180°; O2-C3-C4-C5 -117°; C3-C4-C5-C6 -126°; C3-N12-C13-C14 62°, 0.00
2: C1-O2-C3-C4 178°; O2-C3-C4-C5 -113°; C3-C4-C5-C6 51°; C3-N12-C13-C14 -100°, 4.25
3: C1-O2-C3-C4 180°; O2-C3-C4-C5 114°; C3-C4-C5-C6 -45°; C3-N12-C13-C14 -156°, 5.02
4: C1-O2-C3-C4 179°; O2-C3-C4-C5 -56°; C3-C4-C5-C6 -82°; C3-N12-C13-C14 -76°, 5.48
5: C1-O2-C3-C4 -178°; O2-C3-C4-C5 67°; C3-C4-C5-C6 77°; C3-N12-C13-C14 -75°, 7.69

### CO/C(Cc1ccc(C)cc1)=N\CC#N

1: C1-O2-C3-C4 2°; O2-C3-C4-C5 71°; C3-C4-C5-C6 35°; C3-N12-C13-C14 -72°, 0.00
2: C1-O2-C3-C4 -14°; O2-C3-C4-C5 -70°; C3-C4-C5-C6 -45°; C3-N12-C13-C14 -67°, 1.27
3: C1-O2-C3-C4 -13°; O2-C3-C4-C5 -70°; C3-C4-C5-C6 -47°; C3-N12-C13-C14 -68°, 1.28
4: C1-O2-C3-C4 -6°; O2-C3-C4-C5 -73°; C3-C4-C5-C6 -44°; C3-N12-C13-C14 178°, 2.97
5: C1-O2-C3-C4 -9°; O2-C3-C4-C5 -71°; C3-C4-C5-C6 141°; C3-N12-C13-C14 -176°, 3.18

### C=C[C@H]1C[C@H]2[C@H](N(C)C)C[C@@H]3CCCCO[C@@]32C[C@H]1C(N)=O

1: C1-C2-C3-C4 12°; C5-C6-N7-C8 173°; C18-C19-C20-N21 -168°; C19-C20-N21-H51 -175°; C2 on C3 axial; C6 on C5 axial; O16 on C17 axial; C11 on C17 equatorial; C20 on C19 equatorial, 0.00
2: C1-C2-C3-C4 124°; C5-C6-N7-C8 -179°; C18-C19-C20-N21 -135°; C19-C20-N21-H51 -16°, 3.16
3: C1-C2-C3-C4 7°; C5-C6-N7-C8 172°; C18-C19-C20-N21 7°; C19-C20-N21-H51 173°; C2 on C3 axial; C6 on C5 axial; O16 on C17 axial; C11 on C17 equatorial; C20 on C19 equatorial, 3.31
4: C1-C2-C3-C4 -12°; C5-C6-N7-C8 -178°; C18-C19-C20-N21 -133°; C19-C20-N21-H51 -169°, 8.88
5: C1-C2-C3-C4 123°; C5-C6-N7-C8 63°; C18-C19-C20-N21 -136°; C19-C20-N21-H51 -16°, 9.66